Conformers, computed (gas phase, atoms numbered as in the SMILES, hydrogens last, from a machine-learned potential, ±0.4 kJ/mol)

C#CC/C(C)=C/[SiH3]:

conformer  shape              energy above the lowest (kJ/mol)
1          C2-C3-C4-C5 -180°  0.00
2          C2-C3-C4-C5 -61°   1.74

CC(=O)N(C)c1c(OC(=O)O)c(NNP(C)C)nn1C:

conformer  shape                                                                                         energy above the lowest (kJ/mol)
1          C1-C2-N4-C5 -175°; C2-N4-C6-C7 -74°; C6-C7-O8-C9 -91°; C7-O8-C9-O10 10°; O8-C9-O11-H27 -179°  0.00
2          C1-C2-N4-C5 178°; C2-N4-C6-C7 73°; C6-C7-O8-C9 64°; C7-O8-C9-O10 1°; O8-C9-O11-H27 179°       1.63
3          C1-C2-N4-C5 176°; C2-N4-C6-C7 99°; C6-C7-O8-C9 -90°; C7-O8-C9-O10 9°; O8-C9-O11-H27 -177°     9.38
4          C1-C2-N4-C5 178°; C2-N4-C6-C7 76°; C6-C7-O8-C9 68°; C7-O8-C9-O10 1°; O8-C9-O11-H27 179°       12.24

COS(=O)(=O)O:

conformer  shape                                energy above the lowest (kJ/mol)
1          C1-O2-S3-O4 -174°; O2-S3-O6-H10 84°  0.00
2          C1-O2-S3-O4 64°; O2-S3-O6-H10 88°    5.90

O[C@@H]1CC[C@@H](c2ccncc2)C1:

conformer  shape                                 energy above the lowest (kJ/mol)
1          H13-O1-C2-C3 -61°; C4-C5-C6-C7 -131°  0.00
2          H13-O1-C2-C3 176°; C4-C5-C6-C7 51°    0.27
3          H13-O1-C2-C3 177°; C4-C5-C6-C7 -48°   2.54
4          H13-O1-C2-C3 -68°; C4-C5-C6-C7 72°    4.61
5          H13-O1-C2-C3 -176°; C4-C5-C6-C7 67°   5.13

C#CC[C@@H](C=O)/C=C/SC:

conformer  shape                                                                     energy above the lowest (kJ/mol)
1          C2-C3-C4-C5 173°; C3-C4-C5-O6 6°; C3-C4-C7-C8 130°; C7-C8-S9-C10 148°     0.00
2          C2-C3-C4-C5 171°; C3-C4-C5-O6 -1°; C3-C4-C7-C8 -6°; C7-C8-S9-C10 -147°    3.02
3          C2-C3-C4-C5 -72°; C3-C4-C5-O6 -11°; C3-C4-C7-C8 133°; C7-C8-S9-C10 150°   4.03
4          C2-C3-C4-C5 -71°; C3-C4-C5-O6 -13°; C3-C4-C7-C8 123°; C7-C8-S9-C10 -151°  4.96
5          C2-C3-C4-C5 -62°; C3-C4-C5-O6 -110°; C3-C4-C7-C8 129°; C7-C8-S9-C10 148°  5.75

C=C(C)CC(=N)OCCc1ccccc1:

conformer  shape                                                                                        energy above the lowest (kJ/mol)
1          C1-C2-C4-C5 105°; C2-C4-C5-N6 -26°; C4-C5-O7-C8 177°; C5-O7-C8-C9 82°; O7-C8-C9-C10 -176°    0.00
2          C1-C2-C4-C5 105°; C2-C4-C5-N6 -26°; C4-C5-O7-C8 176°; C5-O7-C8-C9 -83°; O7-C8-C9-C10 179°    0.14
3          C1-C2-C4-C5 -106°; C2-C4-C5-N6 22°; C4-C5-O7-C8 -175°; C5-O7-C8-C9 75°; O7-C8-C9-C10 52°     1.33
4          C1-C2-C4-C5 -106°; C2-C4-C5-N6 25°; C4-C5-O7-C8 -177°; C5-O7-C8-C9 -179°; O7-C8-C9-C10 179°  1.79
5          C1-C2-C4-C5 112°; C2-C4-C5-N6 98°; C4-C5-O7-C8 177°; C5-O7-C8-C9 -82°; O7-C8-C9-C10 -61°     4.40